Calculated conformers (isolated molecules, atoms numbered as in the SMILES, hydrogens last, ±0.1 kcal/mol)

**O=C[C@@H]1CCC[C@](Cl)(/C=N/O)S1**

conformer  shape                                                                                                                 relative energy (kcal/mol)
1          O1-C2-C3-C4 -4°; C6-C7-C9-N10 -2°; C9-N10-O11-H22 -180°; C2 on C3 equatorial; Cl8 on C7 axial; C9 on C7 equatorial    0.00
2          O1-C2-C3-C4 -4°; C6-C7-C9-N10 -121°; C9-N10-O11-H22 180°; C2 on C3 equatorial; Cl8 on C7 axial; C9 on C7 equatorial   0.64
3          O1-C2-C3-C4 -108°; C6-C7-C9-N10 -2°; C9-N10-O11-H22 -180°; C2 on C3 equatorial; Cl8 on C7 axial; C9 on C7 equatorial  1.00

**O=C[C@@H]1CCC[C@](Cl)(/C=N\O)S1**

conformer  shape                                                                                                                relative energy (kcal/mol)
1          O1-C2-C3-C4 -4°; C6-C7-C9-N10 -58°; C9-N10-O11-H22 -178°; C2 on C3 equatorial; Cl8 on C7 axial; C9 on C7 equatorial  0.00
2          O1-C2-C3-C4 -3°; C6-C7-C9-N10 58°; C9-N10-O11-H22 178°; C2 on C3 equatorial; Cl8 on C7 axial; C9 on C7 equatorial    0.21
3          O1-C2-C3-C4 -3°; C6-C7-C9-N10 179°; C9-N10-O11-H22 -180°; C2 on C3 equatorial; Cl8 on C7 axial; C9 on C7 equatorial  0.73
4          O1-C2-C3-C4 -4°; C6-C7-C9-N10 0°; C9-N10-O11-H22 -180°; C2 on C3 equatorial; Cl8 on C7 axial; C9 on C7 equatorial    1.01
5          O1-C2-C3-C4 -107°; C6-C7-C9-N10 56°; C9-N10-O11-H22 177°; C2 on C3 equatorial; Cl8 on C7 axial; C9 on C7 equatorial  1.32

**O=C[C@@H]1CCC[C@@](F)([C@@H](F)Cn2cnnc2Cl)CC1**

conformer  shape                                                                        relative energy (kcal/mol)
1          O1-C2-C3-C4 125°; C6-C7-C9-F10 69°; C7-C9-C11-N12 170°; C9-C11-N12-C13 91°   0.00
2          O1-C2-C3-C4 156°; C6-C7-C9-F10 60°; C7-C9-C11-N12 172°; C9-C11-N12-C13 87°   0.87
3          O1-C2-C3-C4 -2°; C6-C7-C9-F10 -52°; C7-C9-C11-N12 171°; C9-C11-N12-C13 88°   1.12
4          O1-C2-C3-C4 122°; C6-C7-C9-F10 174°; C7-C9-C11-N12 173°; C9-C11-N12-C13 93°  1.46
5          O1-C2-C3-C4 141°; C6-C7-C9-F10 180°; C7-C9-C11-N12 82°; C9-C11-N12-C13 59°   1.54

**O=C[C@@H]1CCC[C@@](F)([C@H](F)Cn2cnnc2Cl)CC1**

conformer  shape                                                                          relative energy (kcal/mol)
1          O1-C2-C3-C4 -1°; C6-C7-C9-F10 68°; C7-C9-C11-N12 -171°; C9-C11-N12-C13 -90°    0.00
2          O1-C2-C3-C4 124°; C6-C7-C9-F10 -34°; C7-C9-C11-N12 -171°; C9-C11-N12-C13 -91°  0.17
3          O1-C2-C3-C4 140°; C6-C7-C9-F10 66°; C7-C9-C11-N12 67°; C9-C11-N12-C13 63°      0.65
4          O1-C2-C3-C4 121°; C6-C7-C9-F10 68°; C7-C9-C11-N12 -171°; C9-C11-N12-C13 81°    0.85
5          O1-C2-C3-C4 127°; C6-C7-C9-F10 44°; C7-C9-C11-N12 55°; C9-C11-N12-C13 -91°     0.92

**O=C[C@@H]1CCC[C@](F)([C@@H](F)Cn2cnnc2Cl)CC1**

conformer  shape                                                                         relative energy (kcal/mol)
1          O1-C2-C3-C4 124°; C6-C7-C9-F10 36°; C7-C9-C11-N12 172°; C9-C11-N12-C13 92°    0.00
2          O1-C2-C3-C4 125°; C6-C7-C9-F10 52°; C7-C9-C11-N12 177°; C9-C11-N12-C13 89°    0.14
3          O1-C2-C3-C4 3°; C6-C7-C9-F10 -70°; C7-C9-C11-N12 173°; C9-C11-N12-C13 92°     0.22
4          O1-C2-C3-C4 124°; C6-C7-C9-F10 -70°; C7-C9-C11-N12 172°; C9-C11-N12-C13 90°   0.36
5          O1-C2-C3-C4 127°; C6-C7-C9-F10 -66°; C7-C9-C11-N12 -67°; C9-C11-N12-C13 -62°  0.84

**O=C[C@@H]1CCC[C@](F)([C@H](F)Cn2cnnc2Cl)CC1**

conformer  shape                                                                           relative energy (kcal/mol)
1          O1-C2-C3-C4 123°; C6-C7-C9-F10 -164°; C7-C9-C11-N12 -172°; C9-C11-N12-C13 -92°  0.00
2          O1-C2-C3-C4 0°; C6-C7-C9-F10 -163°; C7-C9-C11-N12 -170°; C9-C11-N12-C13 -91°    0.25
3          O1-C2-C3-C4 -119°; C6-C7-C9-F10 -70°; C7-C9-C11-N12 -170°; C9-C11-N12-C13 -89°  1.19
4          O1-C2-C3-C4 -1°; C6-C7-C9-F10 -60°; C7-C9-C11-N12 -174°; C9-C11-N12-C13 80°     1.30
5          O1-C2-C3-C4 124°; C6-C7-C9-F10 -179°; C7-C9-C11-N12 -79°; C9-C11-N12-C13 -59°   1.39